**Conformers, computed (isolated molecules, atoms numbered as in the SMILES, hydrogens last, machine-learned potential, ±0.1 kcal/mol)**

CO[C@](O)(CS(C)(=O)=O)B(O)O

conformer: shape, ΔE (kcal/mol)
- 1: C1-O2-C3-O4 -63°; O2-C3-O4-H16 109°; O2-C3-C5-S6 -172°; C3-C5-S6-C7 -81°; O2-C3-B10-O11 54°; hydrogen bond O4-H···O12 2.08 Å, 0.00
- 2: C1-O2-C3-O4 59°; O2-C3-O4-H16 87°; O2-C3-C5-S6 -172°; C3-C5-S6-C7 -85°; O2-C3-B10-O11 -102°; hydrogen bond O4-H···O11 2.18 Å, 2.53
- 3: C1-O2-C3-O4 -62°; O2-C3-O4-H16 -56°; O2-C3-C5-S6 -69°; C3-C5-S6-C7 80°; O2-C3-B10-O11 -14°, 5.10
- 4: C1-O2-C3-O4 -71°; O2-C3-O4-H16 -47°; O2-C3-C5-S6 -175°; C3-C5-S6-C7 -73°; O2-C3-B10-O11 57°, 5.17

CO[C@](O)(CS(C)(=O)=O)C(N)=O

- 1: C1-O2-C3-O4 -60°; O2-C3-O4-H16 116°; O2-C3-C5-S6 -37°; C3-C5-S6-C7 74°; O2-C3-C10-N11 60°; hydrogen bond O4-H···O12 1.86 Å; hydrogen bond N11-H···O9 1.85 Å, 0.00
- 2: C1-O2-C3-O4 -63°; O2-C3-O4-H16 -72°; O2-C3-C5-S6 62°; C3-C5-S6-C7 -79°; O2-C3-C10-N11 -124°; hydrogen bond O4-H···O9 1.86 Å, 0.04
- 3: C1-O2-C3-O4 -54°; O2-C3-O4-H16 118°; O2-C3-C5-S6 -163°; C3-C5-S6-C7 -54°; O2-C3-C10-N11 45°; hydrogen bond O4-H···O12 1.92 Å, 3.42
- 4: C1-O2-C3-O4 57°; O2-C3-O4-H16 -171°; O2-C3-C5-S6 179°; C3-C5-S6-C7 97°; O2-C3-C10-N11 -88°; hydrogen bond O4-H···O8 1.86 Å, 3.87
- 5: C1-O2-C3-O4 -63°; O2-C3-O4-H16 -68°; O2-C3-C5-S6 59°; C3-C5-S6-C7 156°; O2-C3-C10-N11 -117°; hydrogen bond O4-H···O8 1.88 Å, 4.16

CO[C@](O)(CS(C)(=O)=O)C1CCC1

- 1: C1-O2-C3-O4 -60°; O2-C3-O4-H17 -70°; O2-C3-C5-S6 61°; C3-C5-S6-C7 -78°; O2-C3-C10-C11 -83°; hydrogen bond O4-H···O9 1.89 Å, 0.00
- 2: C1-O2-C3-O4 -59°; O2-C3-O4-H17 -70°; O2-C3-C5-S6 60°; C3-C5-S6-C7 -78°; O2-C3-C10-C11 162°; hydrogen bond O4-H···O9 1.89 Å, 1.17
- 3: C1-O2-C3-O4 -20°; O2-C3-O4-H17 -71°; O2-C3-C5-S6 61°; C3-C5-S6-C7 -83°; O2-C3-C10-C11 57°; hydrogen bond O4-H···O8 1.89 Å, 2.46
- 4: C1-O2-C3-O4 -25°; O2-C3-O4-H17 -71°; O2-C3-C5-S6 60°; C3-C5-S6-C7 -82°; O2-C3-C10-C11 -63°; hydrogen bond O4-H···O9 1.89 Å, 3.56
- 5: C1-O2-C3-O4 59°; O2-C3-O4-H17 68°; O2-C3-C5-S6 -178°; C3-C5-S6-C7 -69°; O2-C3-C10-C11 57°, 4.53

COC(O)(CS(C)(=O)=O)OC

- 1: C1-O2-C3-O4 -57°; O2-C3-O4-H15 -76°; O2-C3-C5-S6 65°; C3-C5-S6-C7 -78°; O2-C3-O10-C11 -164°; hydrogen bond O4-H···O8 1.86 Å, 0.00
- 2: C1-O2-C3-O4 -15°; O2-C3-O4-H15 -72°; O2-C3-C5-S6 61°; C3-C5-S6-C7 -84°; O2-C3-O10-C11 -61°; hydrogen bond O4-H···O9 1.89 Å, 2.12
- 3: C1-O2-C3-O4 -55°; O2-C3-O4-H15 -176°; O2-C3-C5-S6 -175°; C3-C5-S6-C7 -157°; O2-C3-O10-C11 56°; hydrogen bond O4-H···O9 1.99 Å, 2.72
- 4: C1-O2-C3-O4 174°; O2-C3-O4-H15 -26°; O2-C3-C5-S6 -41°; C3-C5-S6-C7 -46°; O2-C3-O10-C11 64°, 3.80
- 5: C1-O2-C3-O4 -41°; O2-C3-O4-H15 171°; O2-C3-C5-S6 177°; C3-C5-S6-C7 155°; O2-C3-O10-C11 63°; hydrogen bond O4-H···O8 1.88 Å, 4.00

CO[C@](O)(CS(C)(=O)=O)S(C)(=O)=O

- 1: C1-O2-C3-O4 -53°; O2-C3-O4-H17 -78°; O2-C3-C5-S6 66°; C3-C5-S6-C7 -79°; O2-C3-S10-C11 -95°; hydrogen bond O4-H···O8 1.83 Å, 0.00
- 2: C1-O2-C3-O4 49°; O2-C3-O4-H17 -158°; O2-C3-C5-S6 166°; C3-C5-S6-C7 90°; O2-C3-S10-C11 -52°; hydrogen bond O4-H···O8 1.79 Å, 0.29
- 3: C1-O2-C3-O4 62°; O2-C3-O4-H17 83°; O2-C3-C5-S6 -43°; C3-C5-S6-C7 -137°; O2-C3-S10-C11 19°; hydrogen bond O4-H···O13 1.97 Å, 1.74

CO[C@](O)(CS(C)(=O)=O)[Si](C)(C)C

- 1: C1-O2-C3-O4 -60°; O2-C3-O4-H17 -64°; O2-C3-C5-S6 55°; C3-C5-S6-C7 154°; O2-C3-Si10-C11 -81°; hydrogen bond O4-H···O8 1.91 Å, 0.00
- 2: C1-O2-C3-O4 55°; O2-C3-O4-H17 -77°; O2-C3-C5-S6 114°; C3-C5-S6-C7 75°; O2-C3-Si10-C11 -61°; hydrogen bond O4-H···O9 1.94 Å, 0.22
- 3: C1-O2-C3-O4 -61°; O2-C3-O4-H17 -61°; O2-C3-C5-S6 -66°; C3-C5-S6-C7 59°; O2-C3-Si10-C11 159°, 0.38
- 4: C1-O2-C3-O4 -165°; O2-C3-O4-H17 -73°; O2-C3-C5-S6 59°; C3-C5-S6-C7 -73°; O2-C3-Si10-C11 77°; hydrogen bond O4-H···O8 1.90 Å, 1.00
- 5: C1-O2-C3-O4 -173°; O2-C3-O4-H17 -59°; O2-C3-C5-S6 47°; C3-C5-S6-C7 158°; O2-C3-Si10-C11 -162°; hydrogen bond O4-H···O9 2.00 Å, 2.62